## Bonds broken and formed (computed, gas phase, 298.15 K, bond dissociation enthalpies in kJ/mol, ±2 kJ/mol)

O=C(Cc1ccc([N+](=O)[O-])cc1)NO + F → O=C(F)Cc1ccc([N+](=O)[O-])cc1 + NO
Broken: C-N in O=C(Cc1ccc([N+](=O)[O-])cc1)NO 328, F-H in F 570
Formed: C-F in O=C(F)Cc1ccc([N+](=O)[O-])cc1 505, N-H in NO 355
ΔH = 898 - 860 = 38 kJ/mol

c1csc(-c2ccno2)c1 + Br → Brc1cccs1 + c1cnoc1
Broken: C-C in c1csc(-c2ccno2)c1 547, Br-H in Br 365
Formed: C-Br in Brc1cccs1 350, C-H in c1cnoc1 497
ΔH = 912 - 847 = 65 kJ/mol